## Computed geometry (isolated molecules, Å, at the energy minimum)

21
C6H11N3S
H 0.653 -1.666 0.942
H 2.389 -1.386 0.797
H -2.285 0.798 -2.742
H -3.500 -2.065 -0.864
C -1.875 -0.563 -0.901
N -1.272 -0.006 0.181
H 3.266 0.803 -0.154
H 1.166 -0.206 -1.017
N -1.798 -0.488 1.312
C -0.147 0.909 0.233
H -0.311 1.687 -0.511
H 2.348 1.706 1.048
H 2.140 2.058 -0.671
H -0.173 1.356 1.225
C 1.191 0.216 -0.009
N -2.732 -1.347 0.991
C 2.299 1.259 0.054
S -1.436 -0.222 -2.558
C 1.431 -0.906 0.992
C -2.803 -1.422 -0.358
H 1.447 -0.515 2.010
SMILES: CC(C)Cn1nncc1S